Calculated deprotonation enthalpies (gas phase, 298.15 K, machine-learned potential, ±0.02 eV)

O=CCC(=O)NCCl

ion formed,atom,deprotonation enthalpy (eV)
O=C[CH-]C(=O)NCCl,C,14.258
O=CCC(=O)[N-]CCl,N,14.779

O=CCC(=O)NCF

ion formed,atom,deprotonation enthalpy (eV)
O=C[CH-]C(=O)NCF,C,14.346
O=CCC(=O)[N-]CF,N,14.944

O=CCC(=O)NCO

ion formed,atom,deprotonation enthalpy (eV)
O=C[CH-]C(=O)NCO,C,14.403
O=CCC(=O)[N-]CO,N,14.960
O=CCC(=O)NC[O-],O,15.416

O=CCC(=O)NC[N+](=O)[O-]

ion formed,atom,deprotonation enthalpy (eV)
O=C[CH-]C(=O)NC[N+](=O)[O-],C,14.142
O=CCC(=O)[N-]C[N+](=O)[O-],N,14.597
O=CCC(=O)N[CH-][N+](=O)[O-],C,14.784

O=CCC(=O)NC[SiH3]

ion formed,atom,deprotonation enthalpy (eV)
O=C[CH-]C(=O)NC[SiH3],C,14.549
O=CCC(=O)[N-]C[SiH3],N,15.017

O=CCC(=O)NCc1ccccc1

ion formed,atom,deprotonation enthalpy (eV)
O=C[CH-]C(=O)NCc1ccccc1,C,14.523
O=CCC(=O)[N-]Cc1ccccc1,N,15.074

O=CCNC(=O)CBr

ion formed,atom,deprotonation enthalpy (eV)
O=CC[N-]C(=O)CBr,N,14.938
O=C[CH-]NC(=O)CBr,C,15.036
O=CCNC(=O)[CH-]Br,C,15.557

O=CCNC(=O)CC(F)(F)F

ion formed,atom,deprotonation enthalpy (eV)
O=CC[N-]C(=O)CC(F)(F)F,N,14.840
O=C[CH-]NC(=O)CC(F)(F)F,C,14.965
O=CCNC(=O)[CH-]C(F)(F)F,C,15.145

O=CCNC(=O)CCl

ion formed,atom,deprotonation enthalpy (eV)
O=CC[N-]C(=O)CCl,N,15.015
O=C[CH-]NC(=O)CCl,C,15.054
O=CCNC(=O)[CH-]Cl,C,15.608

O=CCNC(=O)CO

ion formed,atom,deprotonation enthalpy (eV)
O=CC[N-]C(=O)CO,N,14.870
O=C[CH-]NC(=O)CO,C,14.957
O=CCNC(=O)C[O-],O,15.402
O=CCNC(=O)[CH-]O,C,15.952

O=NOCC(=O)NCCl

ion formed,atom,deprotonation enthalpy (eV)
O=NOCC(=O)[N-]CCl,N,14.803
O=NO[CH-]C(=O)NCCl,C,15.373

O=NOCC(=O)NCF

ion formed,atom,deprotonation enthalpy (eV)
O=NOCC(=O)[N-]CF,N,14.935
O=NO[CH-]C(=O)NCF,C,15.496